# Calculated conformers of CC(=O)CC(=O)O (isolated molecules, atoms numbered as in the SMILES, hydrogens last, machine-learned potential, ±0.4 kJ/mol)

{"conformer": "1", "shape": "C1-C2-C4-C5 -179°; C2-C4-C5-O6 179°; C4-C5-O7-H13 0°; hydrogen bond O7-H···O3 1.72 Å", "energy_above_the_lowest_kj_per_mol": 0.0}
{"conformer": "2", "shape": "C1-C2-C4-C5 -68°; C2-C4-C5-O6 -2°; C4-C5-O7-H13 179°", "energy_above_the_lowest_kj_per_mol": 1.9}
{"conformer": "3", "shape": "C1-C2-C4-C5 -180°; C2-C4-C5-O6 -98°; C4-C5-O7-H13 -176°", "energy_above_the_lowest_kj_per_mol": 3.2}
{"conformer": "4", "shape": "C1-C2-C4-C5 -41°; C2-C4-C5-O6 94°; C4-C5-O7-H13 178°", "energy_above_the_lowest_kj_per_mol": 3.6}
{"conformer": "5", "shape": "C1-C2-C4-C5 -97°; C2-C4-C5-O6 -130°; C4-C5-O7-H13 -180°", "energy_above_the_lowest_kj_per_mol": 5.8}

13
CC(=O)CC(=O)O conformer 1, 0.0 kJ/mol
C 1.674 -1.022 -0.209
C 0.233 -0.614 -0.301
O -0.584 -1.307 -0.880
C -0.133 0.693 0.361
C -1.579 1.179 0.331
O -1.877 2.210 0.867
O -2.470 0.423 -0.305
H 2.303 -0.260 -0.671
H 1.971 -1.094 0.837
H 1.820 -1.975 -0.705
H 0.481 1.484 -0.074
H 0.169 0.648 1.409
H -2.010 -0.365 -0.660

13
CC(=O)CC(=O)O conformer 2, 1.9 kJ/mol
C 0.826 -0.770 1.461
C 0.049 0.467 1.107
O 0.099 1.482 1.761
C -0.849 0.393 -0.117
C -0.073 0.266 -1.401
O 1.125 0.253 -1.505
O -0.900 0.177 -2.459
H 1.372 -0.608 2.385
H 1.518 -1.001 0.652
H 0.148 -1.617 1.570
H -1.454 1.297 -0.167
H -1.525 -0.460 -0.047
H -0.337 0.121 -3.241

13
CC(=O)CC(=O)O conformer 3, 3.2 kJ/mol
C -0.998 -1.011 1.528
C 0.068 -0.248 0.790
O 1.175 -0.071 1.237
C -0.341 0.301 -0.571
C 0.796 1.033 -1.223
O 0.953 2.223 -1.204
O 1.638 0.184 -1.839
H -1.876 -0.381 1.672
H -1.312 -1.872 0.937
H -0.617 -1.341 2.488
H -0.676 -0.526 -1.197
H -1.173 0.991 -0.437
H 2.365 0.719 -2.181

13
CC(=O)CC(=O)O conformer 4, 3.6 kJ/mol
C 1.499 -0.716 0.231
C 0.837 0.104 -0.842
O 1.225 0.121 -1.985
C -0.352 0.971 -0.426
C -1.263 0.273 0.543
O -1.204 0.351 1.741
O -2.157 -0.507 -0.096
H 1.651 -0.123 1.131
H 0.846 -1.546 0.505
H 2.441 -1.106 -0.141
H -0.884 1.263 -1.326
H 0.048 1.851 0.077
H -2.686 -0.937 0.588